Conformers of CC[C@](O)(C#N)CCl (calculated, gas phase, atoms numbered as in the SMILES, hydrogens last, machine-learned potential, ±0.4 kJ/mol)

conformer	shape	ΔE (kJ/mol)
1	C1-C2-C3-O4 60°; C2-C3-O4-H14 173°; C2-C3-C7-Cl8 -176°	0.00
2	C1-C2-C3-O4 178°; C2-C3-O4-H14 173°; C2-C3-C7-Cl8 -174°	2.05
3	C1-C2-C3-O4 -59°; C2-C3-O4-H14 175°; C2-C3-C7-Cl8 -178°	4.57
4	C1-C2-C3-O4 180°; C2-C3-O4-H14 68°; C2-C3-C7-Cl8 -61°	5.77
5	C1-C2-C3-O4 60°; C2-C3-O4-H14 -60°; C2-C3-C7-Cl8 61°	8.14